Calculated conformers (isolated molecules, atoms numbered as in the SMILES, hydrogens last, machine-learned potential, ±0.004 eV)

**N#CC=C=CCOc1ccccc1**

{"conformer": "1", "shape": "C4-C5-C6-O7 -7°; C5-C6-O7-C8 78°; C6-O7-C8-C9 177°", "relative_energy_ev": 0.000}
{"conformer": "2", "shape": "C4-C5-C6-O7 -127°; C5-C6-O7-C8 -179°; C6-O7-C8-C9 -1°", "relative_energy_ev": 0.015}
{"conformer": "3", "shape": "C4-C5-C6-O7 1°; C5-C6-O7-C8 -180°; C6-O7-C8-C9 -1°", "relative_energy_ev": 0.029}

**COC(=O)[C@H](c1c(Cl)cnnc1C(F)(F)F)N(C)C**

{"conformer": "1", "shape": "C1-O2-C3-O4 -3°; O2-C3-C5-C6 -48°; C3-C5-C6-C7 -42°; N11-C12-C13-F14 115°; C3-C5-N17-C18 -70°", "relative_energy_ev": 0.000}
{"conformer": "2", "shape": "C1-O2-C3-O4 0°; O2-C3-C5-C6 -46°; C3-C5-C6-C7 -60°; N11-C12-C13-F14 119°; C3-C5-N17-C18 167°", "relative_energy_ev": 0.037}
{"conformer": "3", "shape": "C1-O2-C3-O4 -4°; O2-C3-C5-C6 -39°; C3-C5-C6-C7 147°; N11-C12-C13-F14 -75°; C3-C5-N17-C18 -70°", "relative_energy_ev": 0.060}
{"conformer": "4", "shape": "C1-O2-C3-O4 2°; O2-C3-C5-C6 137°; C3-C5-C6-C7 -46°; N11-C12-C13-F14 116°; C3-C5-N17-C18 -72°", "relative_energy_ev": 0.071}